# Isomers of C12H19N3O, calculated (gas phase, 298.15 K, from a machine-learned potential, ±0.011 eV)

isomer: relative enthalpy (eV)
- CC(=O)N[C@H]1CC[C@H](Cc2ncc[nH]2)CC1: 0.000
- CC(=O)N[C@H]1CC[C@@H](Cc2ncc[nH]2)CC1: 0.043